# Bond dissociation enthalpy by substituent (calculated, gas phase, 298.15 K, ±1.9 kJ/mol)

substituent: molecule; product; bond dissociation enthalpy (kJ/mol)
dimethylamino: 2-dimethylaminofuran, CN(C)c1ccco1; CN(C)c1c[c]co1 + [H]; 499
amino: 2-aminofuran, Nc1ccco1; Nc1c[c]co1 + [H]; 500
hydroxy: 2-hydroxyfuran, Oc1ccco1; Oc1c[c]co1 + [H]; 500
trimethylsilyl: 2-trimethylsilylfuran, C[Si](C)(C)c1ccco1; C[Si](C)(C)c1c[c]co1 + [H]; 501
tert-butyl: 2-tert-butylfuran, CC(C)(C)c1ccco1; CC(C)(C)c1c[c]co1 + [H]; 501
isopropyl: 2-isopropylfuran, CC(C)c1ccco1; CC(C)c1c[c]co1 + [H]; 501
cyclobutyl: 2-cyclobutylfuran, c1coc(C2CCC2)c1; [c]1coc(C2CCC2)c1 + [H]; 501
ethyl: 2-ethylfuran, CCc1ccco1; CCc1c[c]co1 + [H]; 501
benzyl: 2-benzylfuran, c1ccc(Cc2ccco2)cc1; [c]1coc(Cc2ccccc2)c1 + [H]; 501
aminomethyl: 2-aminomethylfuran, NCc1ccco1; NCc1c[c]co1 + [H]; 501
methyl: 2-methylfuran, Cc1ccco1; Cc1c[c]co1 + [H]; 501
dimethylphosphino: 2-dimethylphosphinofuran, CP(C)c1ccco1; CP(C)c1c[c]co1 + [H]; 501
phenoxy: 2-phenoxyfuran, c1ccc(Oc2ccco2)cc1; [c]1coc(Oc2ccccc2)c1 + [H]; 501
oxiranyl: (2-furyl)oxirane, c1coc(C2CO2)c1; [c]1coc(C2CO2)c1 + [H]; 502
4-methylphenyl: 2-(4-methylphenyl)furan, Cc1ccc(-c2ccco2)cc1; Cc1ccc(-c2c[c]co2)cc1 + [H]; 502
4-methoxyphenyl: 2-(4-methoxyphenyl)furan, COc1ccc(-c2ccco2)cc1; COc1ccc(-c2c[c]co2)cc1 + [H]; 502
dihydroxyboryl: 2-dihydroxyborylfuran, OB(O)c1ccco1; OB(O)c1c[c]co1 + [H]; 502
hydroxymethyl: furfuryl alcohol, OCc1ccco1; OCc1c[c]co1 + [H]; 502
propynyl: 2-propynylfuran, CC#Cc1ccco1; CC#Cc1c[c]co1 + [H]; 502
silyl: 2-silylfuran, [SiH3]c1ccco1; [SiH3]c1c[c]co1 + [H]; 502
fluoromethyl: 2-fluoromethylfuran, FCc1ccco1; FCc1c[c]co1 + [H]; 502
fluoro: 2-fluorofuran, Fc1ccco1; Fc1c[c]co1 + [H]; 502
methylsulfinyl: 2-methylsulfinylfuran, CS(=O)c1ccco1; CS(=O)c1c[c]co1 + [H]; 502
chloromethyl: 2-chloromethylfuran, ClCc1ccco1; ClCc1c[c]co1 + [H]; 502
H: furan, c1ccoc1; [c]1ccoc1 + [H]; 502
chloro: 2-chlorofuran, Clc1ccco1; Clc1c[c]co1 + [H]; 502
carboxymethyl: 2-carboxymethylfuran, O=C(O)Cc1ccco1; O=C(O)Cc1c[c]co1 + [H]; 502
2-furyl: 2-(2-furyl)furan, c1coc(-c2ccco2)c1; [c]1coc(-c2ccco2)c1 + [H]; 502
acetyl: 2-acetylfuran, CC(=O)c1ccco1; CC(=O)c1c[c]co1 + [H]; 503
4-pyridyl: 2-(4-pyridyl)furan, c1coc(-c2ccncc2)c1; [c]1coc(-c2ccncc2)c1 + [H]; 503
formyl: 2-formylfuran, O=Cc1ccco1; O=Cc1c[c]co1 + [H]; 503
carbamoyl: 2-carbamoylfuran, NC(=O)c1ccco1; NC(=O)c1c[c]co1 + [H]; 503
cyanomethyl: 2-cyanomethylfuran, N#CCc1ccco1; N#CCc1c[c]co1 + [H]; 503
4-cyanophenyl: 2-(4-cyanophenyl)furan, N#Cc1ccc(-c2ccco2)cc1; N#Cc1ccc(-c2c[c]co2)cc1 + [H]; 503
4-nitrophenyl: 2-(4-nitrophenyl)furan, O=[N+]([O-])c1ccc(-c2ccco2)cc1; O=[N+]([O-])c1ccc(-c2c[c]co2)cc1 + [H]; 504
methylsulfonyl: 2-methylsulfonylfuran, CS(=O)(=O)c1ccco1; CS(=O)(=O)c1c[c]co1 + [H]; 504
difluoromethyl: 2-difluoromethylfuran, FC(F)c1ccco1; FC(F)c1c[c]co1 + [H]; 504
nitro: 2-nitrofuran, O=[N+]([O-])c1ccco1; O=[N+]([O-])c1c[c]co1 + [H]; 505
trifluoromethyl: 2-trifluoromethylfuran, FC(F)(F)c1ccco1; FC(F)(F)c1c[c]co1 + [H]; 505
cyano: 2-cyanofuran, N#Cc1ccco1; N#Cc1c[c]co1 + [H]; 505